Geometry (computed, gas phase, Å, at the energy minimum):

26
C11H13NO
H -3.3843 -1.3586 -2.4885
C -0.5929 -0.4070 -0.6482
C 0.8001 0.8025 1.4656
H 0.2627 -0.1233 3.8590
H -1.5185 -3.0313 -2.7301
H -1.3133 -3.0567 -0.9190
N 3.1491 2.3023 0.7533
H 1.4778 3.3117 0.0747
C -0.1154 -0.2161 1.7093
H 3.7188 1.4997 0.5193
H 1.3440 1.2601 2.2820
C -1.2986 -1.0235 -1.7970
C -0.8110 -0.8182 0.6622
C -1.6109 -2.5002 -1.7955
C 0.3331 0.6182 -0.8762
H -3.1757 -1.3943 -0.6786
H -1.0424 -0.5975 -2.7570
O -1.1265 -1.5155 3.4318
H -1.5116 -1.6077 0.9023
C -2.7202 -1.5072 -1.6512
C 1.9833 2.3647 -0.1236
H 3.7262 3.1225 0.6291
H 0.5145 0.9402 -1.8957
H 2.2283 2.3545 -1.1910
C -0.3444 -0.6522 3.1026
C 1.0278 1.2334 0.1605

Structure: NCc1cc(C=O)cc(C2CC2)c1

41
C13H17BN4O6
H -0.4317 3.5898 2.1657
C 1.0922 0.4897 -0.9066
H 0.6346 0.2123 -1.8600
C -3.7051 -3.4420 -0.5327
H 1.1623 -0.6805 2.2507
H 3.3306 0.7138 0.6194
C -4.5587 -3.9138 -2.8245
N -0.4693 1.2576 2.5398
H 2.6493 3.8704 0.9486
H -0.1816 2.9294 -0.5880
H 3.3419 -0.9272 1.2487
H -1.0471 1.8156 -1.6025
C 1.6764 0.2210 1.9251
H 1.6853 1.3892 -1.0968
H 3.7192 -1.7390 -1.1525
H 3.6302 -0.0877 -1.7638
C 3.0361 -0.9648 -1.5006
B 1.1655 2.7418 1.4354
H -4.1092 -4.1796 0.1324
O -1.5191 1.8456 2.2656
N -5.1758 -4.5133 -3.5987
C -3.8059 -3.1910 -1.8574
O -2.8761 -2.4976 0.0044
O 0.4669 3.8064 1.8932
H 2.1843 0.6298 2.7973
O -0.2177 0.8012 3.6322
C 2.6957 -0.1421 0.8529
O 2.4060 2.9410 0.9201
H -1.5984 -0.0987 -1.6947
H 2.5483 -1.3264 -2.4061
C -0.9490 -0.3519 0.2585
C 2.0200 -0.6141 -0.4246
H 1.4245 -1.5057 -0.1983
C -0.8085 2.0382 -0.5617
C -0.0375 0.8706 0.0792
N -3.0326 -2.0793 -2.1842
N -1.7051 -0.6534 -0.8636
O -0.9959 -1.0192 1.2627
H -1.7241 2.2739 -0.0304
C 0.6060 1.2267 1.4605
C -2.5269 -1.7370 -1.0445

Structure: C[C@H]1CC[C@](B(O)O)([N+](=O)[O-])[C@](C)(C(=O)Nc2nc(C#N)co2)C1

41
C13H17BN4O6
H -1.6292 -0.9864 0.5418
O 3.4776 -1.0563 0.8516
C -0.8552 3.1894 -0.6813
H -1.6029 5.6665 1.0944
H -0.6206 -3.1313 1.6236
C -1.4374 5.0129 0.2607
O -0.9411 3.7682 0.5261
H 1.8962 0.8104 2.8994
H -0.9136 -2.7328 -2.6418
C 1.2737 -2.4926 0.8368
H 1.6440 -1.2836 -1.6581
N -2.5261 7.1285 -2.3931
O -0.4499 1.2400 1.3722
C -1.6119 5.1066 -1.0770
H 1.7956 0.4598 -1.5432
H 0.6743 -3.0673 -1.9570
C -1.0349 -1.1935 -0.3497
O 2.5322 0.8845 0.8211
C 1.0824 -0.3633 -1.5276
C 0.2853 -0.3883 -0.2177
H 1.9094 -2.7098 -0.0227
H -1.9074 -3.1043 -0.3432
C -0.1766 1.0014 0.2139
H 0.1556 -4.2934 0.5588
N -0.3489 1.9169 -0.7941
C -0.8942 -2.7132 -0.4657
N -1.2327 3.9113 -1.6837
B 0.5403 -0.5222 2.4218
O -0.5389 -1.2142 2.8884
N 2.4918 -0.3465 0.8605
C 1.1112 -0.9723 0.9589
H 0.4198 -0.2787 -2.3904
C -0.0556 -3.2320 0.7005
O 1.2600 0.2198 3.3079
H 1.8138 -2.8625 1.7073
H -1.5847 -0.7995 -1.2087
C -0.3935 -3.2203 -1.8163
H -0.7622 -0.9193 3.7744
C -2.1132 6.2167 -1.8123
H -0.5766 -4.2918 -1.8944
H -0.1558 1.6426 -1.7420

Structure: C[C@H]1CC[C@@](B(O)O)([N+](=O)[O-])[C@](C)(C(=O)Nc2nc(C#N)co2)C1

23
C10H9ClFNO
C -0.0767 -0.2260 1.0099
C -0.5596 2.7489 -1.2965
H 1.3446 -1.4934 -0.1557
N -0.1016 -2.3102 1.1967
C -0.9740 2.1144 -2.4572
C -0.8164 -0.0190 -1.3806
F 2.7994 -2.5258 1.7891
H -0.4656 3.8243 -1.2735
H 0.1194 0.4101 1.8737
H -0.1012 -3.3057 1.3437
O -2.2350 -1.4153 1.6519
Cl -1.3363 3.0562 -3.8629
H 2.7892 -0.5209 1.6148
C -0.3917 0.5947 -0.2003
C -1.1066 0.7318 -2.5102
H 1.7176 -1.2174 2.8637
H 0.0476 2.4730 0.7366
C 0.9669 -1.3717 0.8596
C 2.0974 -1.3304 1.8479
C -1.0733 -1.3613 1.3607
C -0.2717 1.9811 -0.1728
H -0.9334 -1.0951 -1.4171
H -1.4391 0.2579 -3.4217

Structure: O=C1N[C@H](CF)[C@H]1c1ccc(Cl)cc1

20
C7H6N6S
N 0.3136 -0.7787 0.6498
N 0.3431 0.5553 -1.3655
C 1.2792 -1.6663 0.2790
H -2.5686 0.4231 1.5457
H -0.1315 -0.8939 1.5413
H 3.5360 -4.2358 0.1146
C -1.9445 1.3055 1.3980
N 1.9093 -1.6091 -0.8629
C -1.1178 1.1966 0.1619
H -1.3251 1.4377 2.2863
C -1.9898 3.1253 -1.2137
H -2.6059 2.1666 1.3295
H 1.0709 0.0371 -1.8358
N -2.7129 4.0232 -1.3196
C 2.8726 -3.3908 0.0360
C -0.1374 0.2729 -0.1357
N 2.8323 -2.6150 -0.9950
C -1.1368 2.0023 -0.9973
N -0.2556 1.6174 -1.9212
S 1.7688 -2.9734 1.3046

Structure: Cc1c(C#N)n[nH]c1Nc1nncs1

30
C11H10BrF2N3O2S
O 1.3436 -2.7389 -1.5957
C -0.1766 0.8639 1.8478
H -4.2169 0.3272 -0.7508
H -5.8008 0.8524 -0.0779
F 3.6482 0.1904 -1.2090
C 3.7252 -2.4501 -2.6259
C 1.2100 0.7558 2.0714
H 3.8843 -3.5260 -2.6487
H 3.2553 -2.1121 -3.5440
C -2.2616 1.3190 2.6238
C -0.7135 0.5763 0.5753
C 0.1514 0.1911 -0.4674
H -4.6745 1.5963 1.8595
N -2.0535 0.6615 0.3242
S 2.6187 -2.1768 -1.2806
F 1.9423 -0.0303 -2.5443
C -2.8034 1.0158 1.3303
N -0.9908 1.2485 2.8826
C 1.5027 0.1073 -0.2260
H 3.1058 0.2763 1.2105
N -4.1725 1.0699 1.1647
Br -4.5733 2.7650 -1.0959
C 2.4116 -0.3460 -1.3180
C 2.0431 0.3751 1.0505
H -0.2675 -0.0330 -1.4371
C -4.7368 1.0394 -0.1255
O 3.2816 -2.4841 -0.0524
H 4.6564 -1.9285 -2.4288
H 1.5869 0.9756 3.0596
H -2.9255 1.6191 3.4279

Structure: CS(=O)(=O)C(F)(F)c1ccc2ncc(NCBr)nc2c1